Electron affinities of radicals, calculated (isolated molecules, 298.15 K, from a machine-learned potential, ±0.5 kcal/mol):

radical: anion | electron affinity (kcal/mol)
- [CH2]S(=O)(=O)c1ccncc1: [CH2-]S(=O)(=O)c1ccncc1 | 62.0
- CSc1cc(C([O])=O)ccn1: CSc1cc(C(=O)[O-])ccn1 | 91.3
- [CH2]C(=O)c1ccnc(SC)c1: [CH2-]C(=O)c1ccnc(SC)c1 | 55.3
- CSc1cc([NH])ccn1: CSc1cc([NH-])ccn1 | 55.4